**Geometry (calculated, gas phase, Å, at the energy minimum)**

36
C11H18N4O3
C 1.442 1.832 -2.904
H -0.960 2.866 1.239
H 0.227 1.760 -0.605
N -1.172 0.746 1.534
C 1.925 0.759 -2.260
C -1.015 0.158 -1.295
O 2.306 -3.805 -0.010
H -1.035 -0.930 -1.306
H 0.884 0.849 1.475
H 1.078 -1.872 -1.421
N -2.902 -0.860 1.102
C 1.771 -1.218 -0.879
H 2.489 -0.983 1.128
O -3.494 -0.917 2.165
H -2.482 1.571 -0.980
H 1.935 -3.331 1.907
C -2.347 0.532 0.727
C -1.110 2.118 2.029
H 2.804 0.262 -2.653
N 1.471 0.193 -1.080
H -3.131 1.192 1.084
N -2.258 0.632 -0.691
H -2.030 2.350 2.560
H 0.320 -1.377 2.259
H -0.417 -1.794 0.719
C 1.718 -1.557 0.599
H 2.765 -1.415 -1.276
C 2.011 -3.012 0.851
O -2.711 -1.796 0.344
C 0.356 -1.183 1.187
H 1.961 2.193 -3.777
H -0.287 2.200 2.735
H 0.563 2.372 -2.586
C 0.100 0.301 0.947
C 0.211 0.669 -0.538
H -0.989 0.494 -2.330
SMILES: C=CN1C[C@H](C=O)C[C@H]2[C@@H]1CN[C@@H]([N+](=O)[O-])N2C